Computed positions (Å), relaxed molecules. Atoms in the order of the SMILES, hydrogens last

atom x y z
C1 3.287 -2.149 -1.776
C2 2.455 -3.135 -0.973
C3 1.275 -2.529 -0.289
N4 1.035 -1.287 -0.426
O5 -0.134 -0.964 0.316
C6 -0.463 0.360 0.231
O7 0.146 1.184 -0.384
C8 -1.727 0.583 1.053
N9 -2.233 1.927 1.099
C10 -1.342 2.863 1.763
C11 -2.693 2.420 -0.188
H12 4.126 -2.660 -2.244
H13 2.690 -1.679 -2.553
H14 3.674 -1.357 -1.140
H15 2.088 -3.941 -1.614
H16 3.066 -3.623 -0.209
H17 0.628 -3.155 0.321
H18 -1.516 0.237 2.067
H19 -2.494 -0.083 0.652
H20 -1.872 3.803 1.917
H21 -0.428 3.067 1.195
H22 -1.066 2.467 2.740
H23 -3.221 3.360 -0.034
H24 -1.881 2.587 -0.903
H25 -3.396 1.706 -0.616

Bonds of each atom but hydrogen, with their lengths:
C1: C2 1.520, H12 1.088, H13 1.087, H14 1.087
C2: C1 1.520, C3 1.492, H15 1.093, H16 1.093
C3: C2 1.492, N4 1.272, H17 1.087
N4: C3 1.272, O5 1.422
O5: N4 1.422, C6 1.367
C6: O5 1.367, O7 1.195, C8 1.524
O7: C6 1.195
C8: C6 1.524, N9 1.437, H18 1.092, H19 1.092
N9: C8 1.437, C10 1.453, C11 1.453
C10: N9 1.453, H20 1.090, H21 1.095, H22 1.090
C11: N9 1.453, H23 1.089, H24 1.095, H25 1.090

Double bonds: C3=N4, C6=O7

SMILES: CC/C=N/OC(=O)CN(C)C

---

atom x y z
C1 1.310 -0.712 -1.800
C2 1.602 -0.161 -0.412
C3 0.371 0.390 0.268
O4 -0.541 -0.685 0.465
C5 -1.711 -0.371 1.057
C6 -2.097 0.838 1.470
Cl7 -3.644 1.041 2.213
H8 0.584 -1.520 -1.749
H9 0.902 0.066 -2.447
H10 2.215 -1.095 -2.266
H11 2.336 0.646 -0.472
H12 2.032 -0.936 0.222
H13 -0.108 1.156 -0.351
H14 0.617 0.831 1.238
H15 -2.349 -1.234 1.177
H16 -1.520 1.743 1.386

Bonds of each atom but hydrogen, with their lengths:
C1: C2 1.522, H8 1.087, H9 1.091, H10 1.088
C2: C1 1.522, C3 1.510, H11 1.093, H12 1.090
C3: C2 1.510, O4 1.423, H13 1.095, H14 1.094
O4: C3 1.423, C5 1.348
C5: O4 1.348, C6 1.335, H15 1.080
C6: C5 1.335, Cl7 1.728, H16 1.077
Cl7: C6 1.728

Double bond: C5=C6

SMILES: CCCO/C=C/Cl

---

atom x y z
C1 3.244 -2.465 -0.796
C2 3.413 -0.976 -1.091
C3 2.620 -0.131 -0.145
C4 1.626 0.684 -0.496
C5 0.815 1.493 0.474
C6 -0.643 1.102 0.471
C7 -1.641 2.053 0.270
C8 -2.984 1.697 0.276
C9 -3.312 0.369 0.488
N10 -4.726 -0.021 0.495
O11 -5.558 0.857 0.322
O12 -4.988 -1.202 0.674
C13 -2.346 -0.607 0.691
C14 -1.013 -0.229 0.678
H15 3.543 -2.693 0.227
H16 3.852 -3.070 -1.467
H17 2.203 -2.763 -0.915
H18 3.105 -0.759 -2.115
H19 4.469 -0.713 -1.013
H20 2.876 -0.216 0.909
H21 1.353 0.770 -1.544
H22 0.892 2.555 0.234
H23 1.223 1.360 1.478
H24 -1.367 3.086 0.104
H25 -3.767 2.422 0.119
H26 -2.647 -1.629 0.852
H27 -0.244 -0.976 0.824

Bonds of each atom but hydrogen, with their lengths:
C1: C2 1.527, H15 1.090, H16 1.089, H17 1.089
C2: C1 1.527, C3 1.496, H18 1.091, H19 1.091
C3: C2 1.496, C4 1.332, H20 1.088
C4: C3 1.332, C5 1.501, H21 1.086
C5: C4 1.501, C6 1.510, H22 1.092, H23 1.092
C6: C5 1.510, C7 1.393, C14 1.397
C7: C6 1.393, C8 1.389, H24 1.082
C8: C7 1.389, C9 1.384, H25 1.079
C9: C8 1.384, N10 1.467, C13 1.388
N10: C9 1.467, O11 1.222, O12 1.223
O11: N10 1.222
O12: N10 1.223
C13: C9 1.388, C14 1.386, H26 1.077
C14: C6 1.397, C13 1.386, H27 1.082

Double bonds: C3=C4, N10=O11
Aromatic bonds: C6:C7, C6:C14, C7:C8, C8:C9, C9:C13, C13:C14

SMILES: CC/C=C/Cc1ccc([N+](=O)[O-])cc1